# Computed effects of one substituent (gas phase, 298.15 K, ±0.5 kcal/mol)

## Bond dissociation enthalpy

| substituent | molecule | product | bond dissociation enthalpy (kcal/mol) |
| --- | --- | --- | --- |
| tert-butyl | CC(C)(C)c1cccc(C(=O)NCCl)c1 | CC(C)(C)c1[c]c(C(=O)NCCl)ccc1 + [H] | 109.2 |
| isopropyl | CC(C)c1cccc(C(=O)NCCl)c1 | CC(C)c1[c]c(C(=O)NCCl)ccc1 + [H] | 110.0 |
| acetyl | CC(=O)c1cccc(C(=O)NCCl)c1 | CC(=O)c1[c]c(C(=O)NCCl)ccc1 + [H] | 110.5 |
| ethyl | CCc1cccc(C(=O)NCCl)c1 | CCc1[c]c(C(=O)NCCl)ccc1 + [H] | 110.5 |
| methyl | Cc1cccc(C(=O)NCCl)c1 | Cc1[c]c(C(=O)NCCl)ccc1 + [H] | 110.5 |
| H | O=C(NCCl)c1ccccc1 | O=C(NCCl)c1[c]cccc1 + [H] | 110.5 |
| hydroxymethyl | O=C(NCCl)c1cccc(CO)c1 | O=C(NCCl)c1[c]c(CO)ccc1 + [H] | 111.3 |
| methoxycarbonyl | COC(=O)c1cccc(C(=O)NCCl)c1 | COC(=O)c1[c]c(C(=O)NCCl)ccc1 + [H] | 111.7 |
| carboxy | O=C(O)c1cccc(C(=O)NCCl)c1 | O=C(O)c1[c]c(C(=O)NCCl)ccc1 + [H] | 111.8 |
| trifluoromethyl | O=C(NCCl)c1cccc(C(F)(F)F)c1 | O=C(NCCl)c1[c]c(C(F)(F)F)ccc1 + [H] | 111.9 |
| cyclopropyl | O=C(NCCl)c1cccc(C2CC2)c1 | O=C(NCCl)c1[c]c(C2CC2)ccc1 + [H] | 112.0 |
| hydroxy | O=C(NCCl)c1cccc(O)c1 | O=C(NCCl)c1[c]c(O)ccc1 + [H] | 113.5 |

| substituent | molecule | product | bond dissociation enthalpy (kcal/mol) |
| --- | --- | --- | --- |
| vinyl | C=CCCC(C)OO | C=C[CH]CC(C)OO + [H] | 85.5 |
| phenyl | CC(CCc1ccccc1)OO | CC(C[CH]c1ccccc1)OO + [H] | 89.1 |
| nitro | CC(CC[N+](=O)[O-])OO | CC(C[CH][N+](=O)[O-])OO + [H] | 95.6 |
| methylsulfonyl | CC(CCS(C)(=O)=O)OO | CC(C[CH]S(C)(=O)=O)OO + [H] | 98.1 |
| methyl | CCCC(C)OO | C[CH]CC(C)OO + [H] | 99.0 |
| tert-butyl | CC(CCC(C)(C)C)OO | CC(C[CH]C(C)(C)C)OO + [H] | 99.1 |
| H | CCC(C)OO | [CH2]CC(C)OO + [H] | 101.4 |

## Hydrogenation of the C=C bond with [H][H]

| substituent | molecule | product | reaction enthalpy (kcal/mol) |
| --- | --- | --- | --- |
| trifluoromethoxy | O=C(O)CC1C=C1OC(F)(F)F | O=C(O)CC1CC1OC(F)(F)F | -56.5 |
| H | O=C(O)CC1C=C1 | O=C(O)CC1CC1 | -54.1 |
| methoxymethyl | COCC1=CC1CC(=O)O | COCC1CC1CC(=O)O | -53.1 |
| ethynyl | C#CC1=CC1CC(=O)O | C#CC1CC1CC(=O)O | -52.4 |
| acetamido | CC(=O)NC1=CC1CC(=O)O | CC(=O)NC1CC1CC(=O)O | -47.6 |
| dimethylamino | CN(C)C1=CC1CC(=O)O | CN(C)C1CC1CC(=O)O | -47.4 |